**Isomers, calculated (gas phase, 298.15 K)**

C10H14N2O2 (±3 kJ/mol):

isomer: ΔH relative to the lowest isomer listed (kJ/mol)
- COCNc1cccc(NC(C)=O)c1: 2.4
- CC(C)c1cccc(NC[N+](=O)[O-])c1: 235.8
- NCCN(C=O)COc1ccccc1: 24.5
- NCCNC(=O)COc1ccccc1: 0.0

C6H7NO4S (±0.9 kJ/mol):

- CS(=O)(=O)[C@@H]1COC(=O)[C@@H]1C#N: 13.0
- CS(=O)(=O)[C@@H]1COC(=O)[C@H]1C#N: 0.0

C11H13N3O2 (±3 kJ/mol):

- CC(=O)NCC(=O)/N=C/c1ccc(N)cc1: 7.3
- COC(=O)C[C@@](N)(C#N)c1ccc(N)cc1: 46.8
- COc1ccc(C[C@@](N)(C#N)C(N)=O)cc1: 63.0
- CCC[C@@](N)(C#N)c1ccc([N+](=O)[O-])cc1: 326.6
- N#C[C@@](N)(CCC(=O)O)c1ccc(N)cc1: 0.0
- CC(=O)NC[C@@](N)(C#N)Oc1ccccc1: 70.3
- C=C[C@@H](N)N/C=C/c1ccc([N+](=O)[O-])cc1: 414.1
- C=C[C@@H](N/C=C\N)c1ccc([N+](=O)[O-])cc1: 433.9

C13H16OS (±1 kJ/mol):

- CS[C@@H]1CC[C@@H](Cc2ccccc2)C1=O: 2.1
- CS[C@@H]1CC[C@H](Cc2ccccc2)C1=O: 0.0